**Reaction enthalpies from bond strengths, calculated (isolated molecules, 298.15 K, bond dissociation enthalpies in kJ/mol, machine-learned potential, ±3 kJ/mol)**

NC(=O)CCc1cccc(C2CC2)c1 + hydrogen fluoride, F -> FCCc1cccc(C2CC2)c1 + formamide, NC=O
Broken: C-C in NC(=O)CCc1cccc(C2CC2)c1 370.7, F-H in hydrogen fluoride, F 570.3
Formed: C-F in FCCc1cccc(C2CC2)c1 475.1, C-H in formamide, NC=O 392.6
ΔH = 941.0 - 867.7 = 73.3 kJ/mol